Electron affinities of radicals (calculated, isolated molecules, 298.15 K, from a machine-learned potential, ±0.02 eV):

| radical | anion | electron affinity (eV) |
| --- | --- | --- |
| [NH]CCOS(=O)(=O)c1ccccc1 | [NH-]CCOS(=O)(=O)c1ccccc1 | 1.572 |
| N#C[CH]OS(=O)(=O)c1ccccc1 | N#C[CH-]OS(=O)(=O)c1ccccc1 | 2.281 |
| O=C[CH]OS(=O)(=O)c1ccccc1 | O=C[CH-]OS(=O)(=O)c1ccccc1 | 2.586 |